Geometry and vibrations, calculated (isolated molecules, Å, at the energy minimum):

C=CCC/N=C(/CCC(=O)O)OC, C9H15NO3:

Harmonic vibrations (cm^-1): 32, 43, 56, 70, 76, 111, 147, 166, 178, 207, 226, 257, 273, 341, 344, 448, 507, 550, 561, 595, 607, 636, 752, 788, 810, 847, 919, 931, 935, 956, 1003, 1016, 1028, 1066, 1076, 1096, 1121, 1157, 1178, 1181, 1198, 1225, 1248, 1273, 1320, 1322, 1328, 1336, 1378, 1413, 1428, 1462, 1472, 1479, 1484, 1489, 1497, 1506, 1513, 1516, 1693, 1731, 1825, 3023, 3030, 3040, 3051, 3052, 3069, 3076, 3087, 3130, 3140, 3149, 3158, 3168, 3240, 3261
Zero-point energy: 148.8 kcal/mol
Entropy at 298.15 K (vibrations below 60 cm^-1 counted as 60): 509.9 J/(mol K)
Rotational constants (GHz): 0.971, 0.445, 0.318

28
C=CCC/N=C(/CCC(=O)O)OC
C -0.236 1.709 3.976
C -1.110 2.071 3.038
C -1.125 1.599 1.616
C -0.029 0.613 1.264
N -0.141 0.251 -0.145
C 0.646 -0.631 -0.607
C 0.596 -1.052 -2.050
C -0.272 -0.167 -2.947
C -1.766 -0.428 -2.841
O -2.397 -0.926 -3.738
O -2.340 -0.063 -1.694
O 1.557 -1.207 0.208
C 2.422 -2.220 -0.299
H -0.305 2.105 4.978
H 0.568 1.013 3.778
H -1.894 2.772 3.304
H -1.053 2.463 0.950
H -2.096 1.144 1.401
H -0.100 -0.280 1.888
H 0.955 1.050 1.451
H 0.262 -2.092 -2.108
H 1.613 -1.041 -2.442
H -0.072 0.880 -2.719
H -0.007 -0.357 -3.983
H -1.630 0.233 -1.073
H 1.859 -3.039 -0.741
H 2.973 -2.586 0.561
H 3.121 -1.814 -1.027

C=CCC/N=C(\CCC(=O)O)OC, C9H15NO3:

Harmonic vibrations (cm^-1): 26, 39, 45, 60, 69, 89, 107, 166, 207, 220, 240, 266, 298, 330, 390, 458, 482, 519, 522, 598, 627, 640, 652, 678, 778, 813, 824, 935, 947, 952, 980, 1008, 1024, 1057, 1065, 1089, 1112, 1167, 1177, 1186, 1217, 1229, 1244, 1266, 1297, 1309, 1317, 1331, 1338, 1379, 1388, 1433, 1458, 1465, 1472, 1479, 1489, 1500, 1509, 1534, 1694, 1739, 1814, 3008, 3038, 3056, 3057, 3067, 3076, 3096, 3124, 3134, 3136, 3138, 3144, 3166, 3234, 3771
Zero-point energy: 148.7 kcal/mol
Entropy at 298.15 K (vibrations below 60 cm^-1 counted as 60): 514.1 J/(mol K)
Rotational constants (GHz): 1.039, 0.446, 0.360

28
C=CCC/N=C(\CCC(=O)O)OC
C -0.869 2.423 3.761
C -0.141 1.994 2.731
C -0.589 0.958 1.750
C -0.782 1.551 0.354
N -1.198 0.519 -0.580
C -0.330 -0.078 -1.277
C 1.160 0.158 -1.349
C 1.958 -1.097 -1.663
C 1.806 -2.137 -0.590
O 1.293 -1.964 0.485
O 2.339 -3.318 -0.959
O -0.695 -1.064 -2.129
C -2.085 -1.377 -2.142
H -0.502 3.184 4.435
H -1.852 2.016 3.957
H 0.841 2.427 2.566
H -1.529 0.511 2.075
H 0.146 0.151 1.684
H -1.572 2.299 0.395
H 0.130 2.071 0.042
H 1.351 0.903 -2.124
H 1.498 0.575 -0.404
H 3.021 -0.862 -1.737
H 1.664 -1.539 -2.612
H 2.213 -3.917 -0.212
H -2.194 -2.175 -2.869
H -2.671 -0.507 -2.431
H -2.409 -1.703 -1.156

C[Si](C)(C)[C@@H]1C[C@@H]2C[C@@H](F)C[C@@]2(N[C@@H]2COCSC2)N1, C14H27FN2OSSi:

Harmonic vibrations (cm^-1): 41, 45, 50, 68, 83, 89, 103, 132, 145, 148, 162, 172, 180, 182, 203, 213, 224, 232, 271, 284, 318, 351, 357, 359, 402, 412, 458, 471, 483, 519, 540, 562, 609, 630, 647, 669, 676, 690, 701, 702, 722, 735, 763, 766, 774, 815, 841, 842, 860, 862, 864, 874, 884, 903, 921, 950, 964, 968, 982, 1020, 1028, 1043, 1056, 1071, 1079, 1108, 1119, 1121, 1150, 1162, 1192, 1208, 1215, 1231, 1240, 1257, 1264, 1274, 1284, 1287, 1288, 1294, 1294, 1320, 1328, 1332, 1338, 1347, 1352, 1362, 1371, 1385, 1406, 1430, 1456, 1458, 1462, 1463, 1470, 1473, 1477, 1478, 1481, 1484, 1496, 1500, 1507, 1525, 2977, 3000, 3008, 3013, 3018, 3024, 3025, 3025, 3037, 3039, 3073, 3084, 3086, 3102, 3104, 3107, 3107, 3108, 3109, 3111, 3114, 3125, 3133, 3136, 3139, 3517, 3528
Zero-point energy: 254.0 kcal/mol
Entropy at 298.15 K (vibrations below 60 cm^-1 counted as 60): 640.8 J/(mol K)
Rotational constants (GHz): 0.323, 0.266, 0.175

47
C[Si](C)(C)[C@@H]1C[C@@H]2C[C@@H](F)C[C@@]2(N[C@@H]2COCSC2)N1
C -2.386 -0.811 -1.410
Si -2.133 1.037 -1.556
C -3.233 1.922 -0.333
C -2.529 1.581 -3.300
C -0.334 1.496 -1.222
C 0.707 0.658 -2.016
C 1.904 0.846 -1.111
C 3.214 0.084 -1.061
C 3.677 0.344 0.393
F 4.782 1.196 0.407
C 2.504 1.018 1.134
C 1.302 0.615 0.279
N 1.041 -0.815 0.485
C 1.002 -1.343 1.838
C 0.591 -2.806 1.756
O -0.745 -2.966 1.297
C -1.674 -2.513 2.242
S -1.644 -0.717 2.473
C 0.121 -0.601 2.858
N 0.094 1.436 0.221
H -3.439 -1.053 -1.563
H -1.812 -1.361 -2.157
H -2.104 -1.182 -0.423
H -3.042 1.584 0.687
H -4.286 1.736 -0.551
H -3.068 3.000 -0.365
H -1.881 1.082 -4.023
H -2.395 2.657 -3.418
H -3.561 1.342 -3.561
H -0.210 2.536 -1.548
H 0.430 -0.397 -2.090
H 0.843 1.045 -3.025
H 2.146 1.914 -1.138
H 3.068 -0.981 -1.224
H 3.965 0.453 -1.755
H 4.001 -0.574 0.882
H 2.625 2.097 1.067
H 2.466 0.746 2.186
H 0.193 -1.085 0.002
H 2.019 -1.338 2.244
H 0.697 -3.277 2.740
H 1.221 -3.323 1.037
H -2.667 -2.769 1.884
H -1.493 -2.994 3.209
H 0.356 0.463 2.880
H 0.300 -1.006 3.856
H -0.634 1.023 0.790

C[Si](C)(C)[C@@H]1C[C@@H]2C[C@@H](F)C[C@]2(N[C@H]2COCSC2)N1, C14H27FN2OSSi:

Harmonic vibrations (cm^-1): 18, 30, 34, 42, 65, 84, 103, 126, 142, 149, 161, 167, 170, 180, 192, 196, 210, 218, 256, 286, 322, 335, 359, 366, 385, 398, 417, 449, 465, 479, 507, 591, 627, 639, 652, 677, 699, 704, 713, 732, 733, 753, 764, 784, 789, 811, 845, 854, 856, 860, 866, 872, 883, 908, 934, 952, 960, 972, 979, 1013, 1025, 1035, 1069, 1077, 1089, 1102, 1104, 1127, 1140, 1159, 1164, 1187, 1210, 1219, 1238, 1260, 1274, 1285, 1288, 1288, 1291, 1296, 1297, 1314, 1322, 1330, 1333, 1343, 1346, 1357, 1362, 1375, 1390, 1408, 1455, 1458, 1460, 1461, 1466, 1470, 1472, 1477, 1477, 1478, 1485, 1498, 1500, 1505, 2971, 2986, 2997, 3009, 3023, 3025, 3026, 3026, 3029, 3054, 3076, 3079, 3091, 3094, 3103, 3106, 3107, 3109, 3111, 3113, 3115, 3125, 3128, 3128, 3133, 3482, 3516
Zero-point energy: 253.4 kcal/mol
Entropy at 298.15 K (vibrations below 60 cm^-1 counted as 60): 651.2 J/(mol K)
Rotational constants (GHz): 0.320, 0.211, 0.141

47
C[Si](C)(C)[C@@H]1C[C@@H]2C[C@@H](F)C[C@]2(N[C@H]2COCSC2)N1
C 2.421 -2.350 -1.424
Si 0.720 -1.997 -2.102
C -0.202 -3.586 -2.438
C 0.849 -0.986 -3.671
C -0.260 -1.013 -0.830
C -1.755 -0.759 -1.157
C -2.047 0.630 -0.561
C -2.303 1.736 -1.587
C -1.845 2.997 -0.885
F -2.821 3.363 0.045
C -0.581 2.587 -0.140
C -0.728 1.078 0.125
N -0.783 0.788 1.544
C 0.468 0.947 2.282
C 0.106 1.477 3.666
O 1.229 1.743 4.490
C 1.951 0.581 4.786
S 2.780 -0.129 3.346
C 1.272 -0.347 2.373
N 0.331 0.309 -0.564
H 2.364 -2.935 -0.505
H 2.944 -1.421 -1.194
H 3.026 -2.910 -2.138
H 0.336 -4.210 -3.153
H -1.194 -3.391 -2.846
H -0.327 -4.166 -1.522
H 1.354 -1.558 -4.451
H 1.428 -0.072 -3.517
H -0.133 -0.705 -4.054
H -0.211 -1.577 0.110
H -2.392 -1.538 -0.740
H -1.931 -0.746 -2.235
H -2.857 0.613 0.168
H -3.337 1.800 -1.921
H -1.672 1.580 -2.468
H -1.709 3.854 -1.543
H 0.298 2.790 -0.755
H -0.487 3.156 0.782
H -1.174 -0.133 1.702
H 1.080 1.692 1.771
H -0.434 2.415 3.563
H -0.556 0.754 4.163
H 1.288 -0.176 5.218
H 2.724 0.844 5.503
H 1.575 -0.665 1.378
H 0.661 -1.132 2.830
H 0.534 0.768 -1.446